Deprotonation enthalpies (calculated, gas phase, 298.15 K, from a machine-learned potential, ±0.5 kcal/mol)

NC(=O)N(C(=O)O)c1ccco1:

ion formed: atom | deprotonation enthalpy (kcal/mol)
NC(=O)N(C(=O)[O-])c1ccco1: O | 326.2
[NH-]C(=O)N(C(=O)O)c1ccco1: N | 335.0

NCN(B(O)O)C(=O)O:

NCN(B(O)O)C(=O)[O-]: O | 327.3
NCN(B([O-])O)C(=O)O: O | 329.5

NCNC(=O)O:

NCNC(=O)[O-]: O | 343.5
NC[N-]C(=O)O: N | 356.3